A relaxed molecule, calculated positions (Å). Atoms in the order of the SMILES, hydrogens last

atom  x (Å)   y (Å)   z (Å)
C1    -2.277  0.667   -3.864
O2    -1.249  1.468   -3.319
C3    -0.531  0.931   -2.295
C4    0.481   1.740   -1.773
C5    1.266   1.281   -0.731
C6    1.073   0.010   -0.177
C7    1.903   -0.455  0.987
C8    1.503   0.215   2.306
C9    0.059   -0.045  2.703
C10   -0.205  -1.478  3.072
O11   0.624   -2.334  3.240
O12   -1.527  -1.717  3.219
C13   0.065   -0.780  -0.712
C14   -0.739  -0.337  -1.764
H15   -1.876  -0.252  -4.295
H16   -3.026  0.417   -3.111
H17   -2.737  1.262   -4.646
H18   0.636   2.718   -2.205
H19   2.050   1.919   -0.340
H20   1.817   -1.536  1.095
H21   2.956   -0.238  0.797
H22   1.645   1.293   2.217
H23   2.164   -0.137  3.099
H24   -0.632  0.231   1.905
H25   -0.224  0.556   3.571
H26   -1.602  -2.643  3.481
H27   -0.105  -1.770  -0.307
H28   -1.510  -0.985  -2.152

Bonds of each atom but hydrogen, with their lengths:
C1: O2 1.413, H15 1.091, H16 1.091, H17 1.085
O2: C1 1.413, C3 1.361
C3: O2 1.361, C4 1.397, C14 1.390
C4: C3 1.397, C5 1.383, H18 1.080
C5: C4 1.383, C6 1.400, H19 1.084
C6: C5 1.400, C7 1.503, C13 1.388
C7: C6 1.503, C8 1.533, H20 1.090, H21 1.092
C8: C7 1.533, C9 1.520, H22 1.091, H23 1.091
C9: C8 1.520, C10 1.503, H24 1.091, H25 1.093
C10: C9 1.503, O11 1.203, O12 1.351
O11: C10 1.203
O12: C10 1.351, H26 0.965
C13: C6 1.388, C14 1.396, H27 1.083
C14: C3 1.390, C13 1.396, H28 1.079

Double bond: C10=O11
Aromatic bonds: C3:C4, C3:C14, C4:C5, C5:C6, C6:C13, C13:C14

SMILES: COc1ccc(CCCC(=O)O)cc1